Calculated conformers (gas phase, atoms numbered as in the SMILES, hydrogens last, ±0.004 eV)

CCC/C=C/c1cccc(F)c1:

| conformer | shape | relative energy (eV) |
| --- | --- | --- |
| 1 | C1-C2-C3-C4 -178°; C2-C3-C4-C5 -118°; C4-C5-C6-C7 172° | 0.000 |
| 2 | C1-C2-C3-C4 -65°; C2-C3-C4-C5 119°; C4-C5-C6-C7 171° | 0.000 |
| 3 | C1-C2-C3-C4 180°; C2-C3-C4-C5 1°; C4-C5-C6-C7 168° | 0.017 |
| 4 | C1-C2-C3-C4 63°; C2-C3-C4-C5 113°; C4-C5-C6-C7 -175° | 0.023 |

CCC/C=C\c1cccc(F)c1:

| conformer | shape | relative energy (eV) |
| --- | --- | --- |
| 1 | C1-C2-C3-C4 179°; C2-C3-C4-C5 109°; C4-C5-C6-C7 141° | 0.000 |
| 2 | C1-C2-C3-C4 -178°; C2-C3-C4-C5 -140°; C4-C5-C6-C7 145° | 0.006 |
| 3 | C1-C2-C3-C4 -64°; C2-C3-C4-C5 132°; C4-C5-C6-C7 42° | 0.011 |
| 4 | C1-C2-C3-C4 61°; C2-C3-C4-C5 107°; C4-C5-C6-C7 142° | 0.026 |

CCC/C=C/c1cccc(N(C)C)c1:

| conformer | shape | relative energy (eV) |
| --- | --- | --- |
| 1 | C1-C2-C3-C4 65°; C2-C3-C4-C5 -118°; C4-C5-C6-C7 -2°; C9-C10-N11-C12 162° | 0.000 |
| 2 | C1-C2-C3-C4 -65°; C2-C3-C4-C5 118°; C4-C5-C6-C7 166°; C9-C10-N11-C12 -21° | 0.001 |
| 3 | C1-C2-C3-C4 179°; C2-C3-C4-C5 118°; C4-C5-C6-C7 -165°; C9-C10-N11-C12 -19° | 0.002 |
| 4 | C1-C2-C3-C4 -179°; C2-C3-C4-C5 -118°; C4-C5-C6-C7 -12°; C9-C10-N11-C12 163° | 0.002 |
| 5 | C1-C2-C3-C4 -66°; C2-C3-C4-C5 117°; C4-C5-C6-C7 159°; C9-C10-N11-C12 163° | 0.003 |

CCC/C=C/c1cccc(O)c1:

| conformer | shape | relative energy (eV) |
| --- | --- | --- |
| 1 | C1-C2-C3-C4 -66°; C2-C3-C4-C5 118°; C4-C5-C6-C7 167°; C9-C10-O11-H25 0° | 0.000 |
| 2 | C1-C2-C3-C4 178°; C2-C3-C4-C5 119°; C4-C5-C6-C7 164°; C9-C10-O11-H25 180° | 0.001 |
| 3 | C1-C2-C3-C4 -178°; C2-C3-C4-C5 -118°; C4-C5-C6-C7 -11°; C9-C10-O11-H25 1° | 0.002 |
| 4 | C1-C2-C3-C4 -65°; C2-C3-C4-C5 119°; C4-C5-C6-C7 -13°; C9-C10-O11-H25 180° | 0.004 |
| 5 | C1-C2-C3-C4 179°; C2-C3-C4-C5 118°; C4-C5-C6-C7 10°; C9-C10-O11-H25 179° | 0.005 |